Calculated positions (Å) and forces (eV/Å, ±0.009), distorted molecules. Atoms in the order of the SMILES, hydrogens last

**C=CC[C@H]1CC[C@@H]1c1ccc(F)cc1**

Energy above the relaxed shape: 2.296 eV

29
positions, forces
C -3.056 -0.485 0.831 2.166 3.453 -0.371
C -2.159 0.518 1.074 -1.703 -3.078 0.849
C -1.146 0.476 2.122 1.405 -0.961 2.686
C 0.295 0.586 1.627 -2.289 2.606 -2.940
C 1.507 0.395 2.504 -0.219 0.371 -2.187
C 2.202 -0.152 1.234 -2.017 -5.638 2.177
C 0.759 -0.511 0.580 3.047 4.440 1.198
C 0.706 -0.314 -0.885 -3.690 -4.644 0.779
C 0.016 -1.361 -1.570 1.485 4.213 -2.511
C -0.265 -1.200 -2.931 -0.967 -1.792 -2.323
C 0.121 -0.069 -3.622 1.927 2.409 0.161
F -0.014 0.069 -4.994 -0.210 -0.478 1.580
C 0.837 1.007 -2.919 -3.180 -4.585 -2.107
C 0.974 0.776 -1.597 2.595 3.060 0.330
H -3.025 -1.373 1.317 0.213 -2.474 1.580
H -3.755 -0.397 0.066 -1.117 0.286 -1.134
H -2.252 1.411 0.588 -0.232 2.156 -1.561
H -1.276 1.265 2.917 -0.162 -0.501 -0.815
H -1.183 -0.489 2.687 -0.341 0.480 -0.338
H 0.248 1.597 1.063 0.815 -1.253 0.784
H 1.999 1.249 2.872 0.188 1.055 0.921
H 1.205 -0.295 3.248 0.521 -0.979 0.822
H 2.722 -1.137 1.418 0.179 1.241 -0.323
H 2.747 0.486 0.661 1.413 1.955 -1.345
H 0.370 -1.385 0.960 -0.508 -2.364 0.227
H -0.414 -2.153 -1.148 -1.156 -3.099 2.138
H -0.782 -2.035 -3.583 0.979 1.691 1.614
H 1.153 1.843 -3.432 0.644 1.624 -0.797
H 1.562 1.534 -1.140 0.217 0.804 0.908

Bond to hydrogen, length, relaxed length, force on H away from its neighbour:
C1–H15 1.013 1.083 2.934
C1–H16 1.040 1.080 1.609
C2–H17 1.021 1.086 2.650
C3–H18 1.128 1.095 -0.906
C3–H19 1.119 1.093 -0.573
C4–H20 1.159 1.093 -1.508
C5–H21 1.052 1.088 1.266
C5–H22 1.059 1.091 1.067
C6–H23 1.129 1.088 -1.053
C6–H24 1.016 1.090 2.744
C7–H25 1.029 1.093 2.283
C9–H26 0.995 1.082 3.873
C10–H27 1.179 1.079 -2.520
C13–H28 1.030 1.080 1.912
C14–H29 1.063 1.083 1.084

**C=C(C)/C(Cc1ccc(N)cc1)=N\C**

Energy above the relaxed shape: 2.292 eV

30
positions, forces
C 0.443 0.619 2.911 0.384 -0.745 3.221
C -0.064 0.961 1.768 2.626 0.735 -3.392
C 0.816 1.811 0.758 0.719 -0.471 2.262
C -1.270 0.369 1.225 -4.527 5.040 1.589
C -1.334 -1.018 0.862 -0.216 -1.053 -2.518
C -0.376 -1.246 -0.310 -0.794 -0.062 -2.006
C -0.745 -0.785 -1.636 -0.839 0.844 -0.262
C 0.143 -0.917 -2.720 -3.692 0.995 1.860
C 1.347 -1.503 -2.538 0.210 1.486 -6.243
N 2.187 -1.523 -3.625 3.159 -1.866 -1.506
C 1.738 -1.882 -1.404 2.659 -4.479 10.074
C 0.838 -1.900 -0.259 1.026 1.139 0.206
N -2.395 1.157 1.226 3.002 -3.992 -1.130
C -2.303 2.518 1.600 -3.760 0.736 0.370
H -0.146 0.011 3.617 0.355 0.151 -0.425
H 1.399 0.974 3.318 -0.435 0.011 -0.454
H 0.217 2.670 0.471 0.342 0.238 -0.255
H 1.138 1.230 -0.101 -0.418 -0.118 -0.183
H 1.806 2.095 1.297 -1.844 -0.090 -0.805
H -0.997 -1.633 1.654 0.087 -0.727 1.035
H -2.361 -1.258 0.525 0.501 -0.006 0.464
H -1.757 -0.242 -1.849 1.935 -1.110 0.703
H -0.158 -0.524 -3.660 -0.085 0.132 -0.674
H 1.741 -1.574 -4.533 0.035 0.000 0.312
H 2.991 -2.250 -3.576 -2.106 1.824 -0.050
H 2.741 -2.402 -1.097 -1.729 1.174 -1.391
H 1.216 -2.215 0.735 -0.184 -0.030 -0.849
H -2.427 3.144 0.711 0.146 -0.029 0.060
H -3.268 2.724 2.228 1.623 -0.181 -1.003
H -1.503 2.838 2.176 1.816 0.448 0.990

Bond to hydrogen, length, relaxed length, force on H away from its neighbour:
C1–H15 1.102 1.082 -0.545
C1–H16 1.098 1.082 -0.543
C3–H17 1.086 1.091 0.067
C3–H18 1.086 1.091 0.084
C3–H19 1.162 1.088 -1.966
C5–H20 1.058 1.092 1.225
C5–H21 1.107 1.090 -0.605
C7–H22 1.168 1.083 -2.321
C8–H23 1.062 1.082 0.669
N10–H24 1.013 1.007 -0.295
N10–H25 1.085 1.006 -2.785
C11–H26 1.171 1.083 -2.367
C12–H27 1.109 1.082 -0.815
C14–H28 1.094 1.090 -0.082
C14–H29 1.170 1.088 -1.909
C14–H30 1.036 1.092 2.090

**C=CC/C=C/OCCN**

Energy above the relaxed shape: 4.544 eV

22
positions, forces
C -0.329 -0.036 4.231 4.564 -2.774 -9.400
C 0.450 -0.025 3.004 -1.956 3.188 7.385
C 0.475 -1.150 2.148 3.322 2.070 -2.314
C 0.095 -0.697 0.835 -3.080 1.143 -2.625
C 0.851 -0.687 -0.229 5.204 -1.421 -1.095
O 0.614 -0.257 -1.506 4.688 -2.015 1.681
C -0.571 0.174 -1.744 -6.835 -0.318 3.182
C -0.757 0.604 -3.028 -0.092 -0.708 -9.736
N 0.116 1.738 -3.255 3.768 -0.055 -4.463
H -0.400 0.656 4.854 0.140 6.510 4.858
H -0.939 -0.774 4.489 -2.330 -3.632 0.409
H 1.117 0.882 2.923 -0.774 -1.264 -0.502
H -0.191 -1.816 2.457 -2.119 -3.479 1.555
H 1.527 -1.403 2.008 -0.045 -1.101 0.480
H -0.920 -0.307 0.600 0.519 -0.324 0.939
H 1.994 -1.103 -0.174 -2.924 1.092 -0.160
H -0.908 0.988 -1.147 0.326 1.206 1.218
H -1.397 -0.526 -1.536 0.353 -0.734 0.146
H -0.518 -0.427 -3.886 -0.255 2.563 2.368
H -1.722 0.908 -3.525 0.337 -0.536 1.870
H 0.258 1.918 -4.360 -1.657 -0.049 2.767
H 1.097 1.321 -3.305 -1.154 0.638 1.436

Bond to hydrogen, length, relaxed length, force on H away from its neighbour:
C1–H10 0.934 1.080 8.054
C1–H11 0.992 1.082 4.243
C2–H12 1.129 1.086 -1.437
C3–H13 0.991 1.093 4.246
C3–H14 1.091 1.093 0.150
C4–H15 1.112 1.081 -0.785
C5–H16 1.218 1.082 -3.125
C7–H17 1.064 1.094 1.502
C7–H18 1.103 1.094 0.229
C8–H19 1.362 1.096 -3.475
C8–H20 1.127 1.090 -1.258
N9–H21 1.129 1.011 -2.926
N9–H22 1.067 1.011 -1.377

**C=CCCC[SiH3]**

Energy above the relaxed shape: 0.181 eV

18
positions, forces
C 2.543 -0.934 -0.895 -0.320 -0.195 1.184
C 1.528 -1.316 -0.074 0.864 -0.529 -1.126
C 0.094 -1.488 -0.555 1.319 2.139 0.132
C -0.818 -0.541 0.229 0.079 0.488 0.368
C -0.527 0.969 -0.015 -0.456 -0.668 -0.317
Si -1.696 2.079 0.921 0.768 0.905 0.211
H 2.393 -0.683 -1.937 -0.184 -0.003 0.043
H 3.574 -0.847 -0.525 -0.560 -0.083 -0.125
H 1.776 -1.636 0.950 -0.254 0.360 -0.413
H -0.243 -2.475 -0.410 -0.305 -1.293 0.022
H 0.072 -1.208 -1.622 -0.138 -0.325 0.320
H -0.695 -0.747 1.319 -0.304 0.012 -0.692
H -1.846 -0.762 -0.076 -0.025 0.099 0.322
H -0.621 1.180 -1.085 -0.053 -0.004 0.006
H 0.497 1.217 0.232 0.316 -0.021 0.202
H -1.542 1.835 2.380 -0.112 0.003 -0.148
H -3.070 1.844 0.518 -0.475 -0.126 -0.090
H -1.377 3.550 0.670 -0.160 -0.758 0.102

Bond to hydrogen, length, relaxed length, force on H away from its neighbour:
C1–H7 1.082 1.083 -0.017
C1–H8 1.099 1.081 -0.574
C2–H9 1.101 1.086 -0.546
C3–H10 1.053 1.094 1.313
C3–H11 1.103 1.092 -0.389
C4–H12 1.116 1.094 -0.712
C4–H13 1.095 1.092 -0.086
C5–H14 1.095 1.093 -0.002
C5–H15 1.082 1.093 0.340
Si6–H16 1.487 1.478 -0.157
Si6–H17 1.451 1.479 0.495
Si6–H18 1.526 1.478 -0.781

**CC(=O)/C(C)=C\C1CC1**

Energy above the relaxed shape: 1.856 eV

21
positions, forces
C 0.266 -1.864 2.500 0.883 3.028 1.583
C 0.513 -1.300 1.149 -11.197 6.549 6.741
O 1.288 -1.602 0.454 11.551 -5.380 -8.986
C -0.438 -0.139 0.667 -1.614 -1.306 4.549
C -1.588 0.178 1.678 1.853 0.788 -2.834
C -0.342 0.556 -0.430 2.110 -0.216 -1.986
C 0.737 0.407 -1.440 -1.713 0.933 -1.658
C 1.074 1.632 -2.245 2.013 1.389 0.190
C 0.238 0.660 -2.911 -2.960 -0.103 0.073
H 1.024 -2.568 2.642 0.768 -1.393 0.547
H -0.717 -2.191 2.609 -1.432 -0.907 0.179
H 0.388 -1.020 3.297 -0.111 -1.388 -1.392
H -1.263 0.545 2.598 0.779 0.437 1.514
H -2.191 -0.643 1.813 -1.462 -1.842 0.399
H -2.134 0.955 1.205 -0.919 0.717 -0.218
H -1.052 1.297 -0.712 -0.624 0.569 0.161
H 1.469 -0.340 -1.395 0.690 -0.735 0.463
H 0.631 2.563 -1.930 -0.046 0.118 0.093
H 2.135 1.761 -2.595 -1.246 -0.235 0.441
H 0.675 0.100 -3.702 0.160 -0.517 -0.317
H -0.908 0.893 -3.073 2.516 -0.507 0.459

Bond to hydrogen, length, relaxed length, force on H away from its neighbour:
C1–H10 1.044 1.085 1.571
C1–H11 1.042 1.089 1.655
C1–H12 1.167 1.090 -1.966
C5–H13 1.042 1.090 1.733
C5–H14 1.028 1.091 2.382
C5–H15 1.061 1.088 1.095
C6–H16 1.064 1.089 0.770
C7–H17 1.047 1.075 1.027
C8–H18 1.078 1.080 0.148
C8–H19 1.125 1.079 -1.340
C9–H20 1.063 1.079 0.574
C9–H21 1.181 1.080 -2.605

**C=CC/C=N/N**

Energy above the relaxed shape: 2.155 eV

14
positions, forces
C 1.664 -1.127 1.734 -0.090 -1.200 -0.443
C 1.298 -0.835 0.464 -0.760 0.884 2.250
C 0.839 0.583 0.053 -1.637 -3.540 -0.007
C -0.653 0.531 -0.386 -1.831 -0.949 4.554
N -1.179 0.773 -1.472 6.195 1.232 -2.065
N -2.376 0.851 -1.855 -4.186 -0.308 9.215
H 1.717 -0.418 2.556 -0.008 0.227 -0.380
H 1.877 -2.177 2.048 -0.079 0.971 -0.506
H 1.142 -1.608 -0.226 0.136 -1.035 -0.979
H 0.938 1.019 1.015 0.219 1.767 0.140
H 1.517 0.728 -0.746 0.391 1.643 -0.769
H -1.525 0.237 0.501 2.373 0.552 -1.533
H -2.420 0.715 -2.736 -1.327 -1.424 -7.194
H -3.013 0.315 -1.133 0.603 1.181 -2.284

Bond to hydrogen, length, relaxed length, force on H away from its neighbour:
C1–H7 1.087 1.082 -0.140
C1–H8 1.116 1.080 -1.071
C2–H9 1.048 1.084 1.388
C3–H10 1.061 1.093 0.874
C3–H11 1.058 1.089 1.057
C4–H12 1.278 1.094 -2.810
N6–H13 0.893 1.007 7.384
N6–H14 1.102 1.015 -2.419